Calculated positions (Å) and forces (eV/Å, ±0.009), one bond to hydrogen stretched or pressed. Atoms in the order of the SMILES, hydrogens last

molecule,bond,relaxed length (Å),length (Å),"force on H, away from its neighbour (eV/Å)",energy above the relaxed shape (eV)
O=C(OCCc1ccccc1)OCC(F)(F)F,C9–H24,1.09,1.30,-4.19,0.56

**O=C(OCCc1ccccc1)OCC(F)(F)F**

atom x y z Fx Fy Fz
O1 2.06 -0.65 0.70 0.00 -0.01 0.00
C2 2.28 -0.07 -0.33 0.01 0.02 -0.01
O3 1.45 0.09 -1.35 -0.01 -0.01 -0.01
C4 0.14 -0.48 -1.15 0.01 0.01 0.01
C5 -0.74 0.45 -0.33 -0.02 0.01 -0.02
C6 -2.11 -0.16 -0.17 0.02 0.02 -0.01
C7 -3.10 0.05 -1.12 0.05 -0.03 0.07
C8 -4.35 -0.54 -0.99 -0.30 -0.08 -0.04
C9 -4.62 -1.35 0.11 -3.36 -1.56 0.35
C10 -3.64 -1.57 1.07 -0.20 -0.14 0.11
C11 -2.39 -0.97 0.93 -0.02 0.02 -0.06
O12 3.43 0.55 -0.66 0.00 -0.01 0.01
C13 4.42 0.54 0.35 0.01 0.00 0.00
C14 4.43 1.88 1.06 0.03 0.00 -0.02
F15 4.72 2.88 0.23 0.00 0.00 0.00
F16 3.24 2.15 1.61 -0.02 0.01 0.01
F17 5.35 1.87 2.03 -0.01 0.00 0.00
H18 -0.25 -0.61 -2.16 0.00 0.00 -0.01
H19 0.24 -1.45 -0.67 -0.01 -0.01 0.00
H20 -0.28 0.61 0.64 0.00 0.00 0.01
H21 -0.81 1.41 -0.84 0.00 -0.02 0.01
H22 -2.90 0.69 -1.97 -0.01 0.01 -0.01
H23 -5.11 -0.37 -1.74 0.03 0.00 0.02
H24 -5.79 -1.90 0.24 3.78 1.76 -0.42
H25 -3.85 -2.19 1.92 0.02 0.01 -0.01
H26 -1.63 -1.14 1.68 -0.01 -0.01 0.01
H27 5.39 0.41 -0.13 0.00 0.00 0.01
H28 4.24 -0.24 1.08 0.00 0.00 -0.01